# Heats of reaction, calculated (gas phase, 298.15 K, machine-learned potential, ±3 kJ/mol)

reaction: type | reaction enthalpy (kJ/mol) | ΔG (kJ/mol) | log10 K
NCCC(=O)c1cccc(C=O)c1 + hydrogen cyanide, C#N → N#CC(O)(CCN)c1cccc(C=O)c1: addition of hydrogen cyanide to the carbonyl group | -48.4 | 1.1 | -0.2
NCCC(=O)c1cccc(C=O)c1 + nitric acid, O[N+](=O)[O-] → NCCC(=O)c1cc(C=O)cc([N+](=O)[O-])c1 + water, O: nitration of the aromatic ring with nitric acid | -115.9 | -110.1 | 19.3
NCCC(=O)c1cccc(CN)c1 + hydroxylamine, NO → NCCC(=NO)c1cccc(CN)c1 + water, O: oxime formation | -32.9 | -26.6 | 4.7
NCCC(=O)c1cccc(CN)c1 + chlorine, ClCl → NCCC(=O)c1cccc(CN)c1Cl + hydrogen chloride, Cl: chlorination of the aromatic ring | -98.2 | -95.3 | 16.7
NCCC(=O)c1cccc(CO)c1 + methane, C → Cc1cccc(CO)c1 + NCCC=O: exchange of groups with methane | 43.2 | 29.6 | -5.2
NCCC(=O)c1cccc(CO)c1 + nitric acid, O[N+](=O)[O-] → NCCC(=O)c1cccc(CO)c1[N+](=O)[O-] + water, O: nitration of the aromatic ring with nitric acid | -99.4 | -89.8 | 15.7